Calculated effects of one substituent (gas phase, 298.15 K, from a machine-learned potential, ±2 kJ/mol)

**Bond dissociation enthalpy**

substituent,molecule,product,bond dissociation enthalpy (kJ/mol)
acetoxy,CC(=O)NCCCCCOC(C)=O,[CH2]NC(C)=O + [CH2]CCCOC(C)=O,354
ethyl,CCCCCCCNC(C)=O,[CH2]CCCCC + [CH2]NC(C)=O,348
hydroxymethyl,CC(=O)NCCCCCCO,[CH2]NC(C)=O + [CH2]CCCCO,354
carboxy,CC(=O)NCCCCCC(=O)O,[CH2]NC(C)=O + [CH2]CCCC(=O)O,359
methoxycarbonyl,COC(=O)CCCCCNC(C)=O,[CH2]CCCC(=O)OC + [CH2]NC(C)=O,360
hydroxy,CC(=O)NCCCCCO,[CH2]NC(C)=O + [CH2]CCCO,358
carbamoyl,CC(=O)NCCCCCC(N)=O,[CH2]NC(C)=O + [CH2]CCCC(N)=O,365
bromo,CC(=O)NCCCCCBr,[CH2]NC(C)=O + [CH2]CCCBr,353
aminomethyl,CC(=O)NCCCCCCN,[CH2]NC(C)=O + [CH2]CCCCN,358
ethynyl,C#CCCCCCNC(C)=O,C#CCCC[CH2] + [CH2]NC(C)=O,349
acetyl,CC(=O)CCCCCNC(C)=O,[CH2]CCCC(C)=O + [CH2]NC(C)=O,356
methylsulfonyl,CC(=O)NCCCCCS(C)(=O)=O,[CH2]NC(C)=O + [CH2]CCCS(C)(=O)=O,356
H,CCCCCNC(C)=O,[CH2]CCC + [CH2]NC(C)=O,347
amino,CC(=O)NCCCCCN,[CH2]NC(C)=O + [CH2]CCCN,349
methoxy,COCCCCCNC(C)=O,[CH2]CCCOC + [CH2]NC(C)=O,351
tert-butyl,CC(=O)NCCCCCC(C)(C)C,[CH2]NC(C)=O + [CH2]CCCC(C)(C)C,350
cyclopropyl,CC(=O)NCCCCCC1CC1,[CH2]NC(C)=O + [CH2]CCCC1CC1,349
acetamido,CC(=O)NCCCCCNC(C)=O,[CH2]NC(C)=O + [CH2]CCCNC(C)=O,360
cyano,CC(=O)NCCCCCC#N,[CH2]NC(C)=O + [CH2]CCCC#N,354
trifluoromethyl,CC(=O)NCCCCCC(F)(F)F,[CH2]NC(C)=O + [CH2]CCCC(F)(F)F,347

substituent,molecule,product,bond dissociation enthalpy (kJ/mol)
cyano,N#CCOc1cccc(C#N)c1,N#CCOc1c[c]cc(C#N)c1 + [H],475
methylthio,CSCOc1cccc(C#N)c1,CSCOc1c[c]cc(C#N)c1 + [H],474
carbamoyl,N#Cc1cccc(OCC(N)=O)c1,N#Cc1c[c]cc(OCC(N)=O)c1 + [H],475
methoxycarbonyl,COC(=O)COc1cccc(C#N)c1,COC(=O)COc1c[c]cc(C#N)c1 + [H],475
benzyl,N#Cc1cccc(OCCc2ccccc2)c1,N#Cc1c[c]cc(OCCc2ccccc2)c1 + [H],474
dimethylamino,CN(C)COc1cccc(C#N)c1,CN(C)COc1c[c]cc(C#N)c1 + [H],474
chloro,N#Cc1cccc(OCCl)c1,N#Cc1c[c]cc(OCCl)c1 + [H],475
isopropyl,CC(C)COc1cccc(C#N)c1,CC(C)COc1c[c]cc(C#N)c1 + [H],474
vinyl,C=CCOc1cccc(C#N)c1,C=CCOc1c[c]cc(C#N)c1 + [H],474
methoxy,COCOc1cccc(C#N)c1,COCOc1c[c]cc(C#N)c1 + [H],474
ethyl,CCCOc1cccc(C#N)c1,CCCOc1c[c]cc(C#N)c1 + [H],474
tert-butyl,CC(C)(C)COc1cccc(C#N)c1,CC(C)(C)COc1c[c]cc(C#N)c1 + [H],474
amino,N#Cc1cccc(OCN)c1,N#Cc1c[c]cc(OCN)c1 + [H],474
ethynyl,C#CCOc1cccc(C#N)c1,C#CCOc1c[c]cc(C#N)c1 + [H],475
formyl,N#Cc1cccc(OCC=O)c1,N#Cc1c[c]cc(OCC=O)c1 + [H],475
mercapto,N#Cc1cccc(OCS)c1,N#Cc1c[c]cc(OCS)c1 + [H],475
carboxy,N#Cc1cccc(OCC(=O)O)c1,N#Cc1c[c]cc(OCC(=O)O)c1 + [H],475
trifluoromethyl,N#Cc1cccc(OCC(F)(F)F)c1,N#Cc1c[c]cc(OCC(F)(F)F)c1 + [H],476
acetyl,CC(=O)COc1cccc(C#N)c1,CC(=O)COc1c[c]cc(C#N)c1 + [H],475
bromo,N#Cc1cccc(OCBr)c1,N#Cc1c[c]cc(OCBr)c1 + [H],475

**Proton affinity**

substituent,molecule,product,proton affinity (kJ/mol)
trifluoromethyl,CC(=O)ON1CCN(C(F)(F)F)CC1,CC(=O)O[NH+]1CCN(C(F)(F)F)CC1,910
carboxy,CC(=O)ON1CCN(C(=O)O)CC1,CC(=O)O[NH+]1CCN(C(=O)O)CC1,914
hydroxy,CC(=O)ON1CCN(O)CC1,CC(=O)O[NH+]1CCN(O)CC1,935
acetoxy,CC(=O)ON1CCN(OC(C)=O)CC1,CC(=O)ON1CC[NH+](OC(C)=O)CC1,927
methoxy,CON1CCN(OC(C)=O)CC1,CON1CC[NH+](OC(C)=O)CC1,933
methylthio,CSN1CCN(OC(C)=O)CC1,CSN1CC[NH+](OC(C)=O)CC1,935
tert-butyl,CC(=O)ON1CCN(C(C)(C)C)CC1,CC(=O)O[NH+]1CCN(C(C)(C)C)CC1,950
isopropyl,CC(=O)ON1CCN(C(C)C)CC1,CC(=O)O[NH+]1CCN(C(C)C)CC1,947
fluoro,CC(=O)ON1CCN(F)CC1,CC(=O)O[NH+]1CCN(F)CC1,909
amino,CC(=O)ON1CCN(N)CC1,CC(=O)O[NH+]1CCN(N)CC1,932
formyl,CC(=O)ON1CCN(C=O)CC1,CC(=O)O[NH+]1CCN(C=O)CC1,905
cyano,CC(=O)ON1CCN(C#N)CC1,CC(=O)O[NH+]1CCN(C#N)CC1,890
ethynyl,C#CN1CCN(OC(C)=O)CC1,C#CN1CC[NH+](OC(C)=O)CC1,919
methyl,CC(=O)ON1CCN(C)CC1,CC(=O)O[NH+]1CCN(C)CC1,942
methylsulfonyl,CC(=O)ON1CCN(S(C)(=O)=O)CC1,CC(=O)O[NH+]1CCN(S(C)(=O)=O)CC1,919
aminomethyl,CC(=O)ON1CCN(CN)CC1,CC(=O)O[NH+]1CCN(CN)CC1,948
acetamido,CC(=O)NN1CCN(OC(C)=O)CC1,CC(=O)NN1CC[NH+](OC(C)=O)CC1,944
carbamoyl,CC(=O)ON1CCN(C(N)=O)CC1,CC(=O)O[NH+]1CCN(C(N)=O)CC1,927
acetyl,CC(=O)ON1CCN(C(C)=O)CC1,CC(=O)O[NH+]1CCN(C(C)=O)CC1,916
phenyl,CC(=O)ON1CCN(c2ccccc2)CC1,CC(=O)O[NH+]1CCN(c2ccccc2)CC1,936